**Computed reaction energies (gas phase, 298.15 K, ±3 kJ/mol)**

reaction: heat of reaction (kJ/mol), Gibbs energy of reaction (kJ/mol)
- C=NOC(=O)CN + C → C=NOC(C)=O + CN: 18.1, 10.5
- C=NOC(=O)CN + ClCl → C=NOC(=O)C(N)Cl + Cl: -127.6, -125.4
- C=NOC(=O)CN + [H][H] → CNOC(=O)CN: -90.4, -56.2
- C=NOC(=O)CN + C → C=NOC=O + CCN: 34.2, 26.8
- C=NOC(=O)CNC(C)=O + C → C=NOC=O + CCNC(C)=O: 32.7, 23.1
- C=NOC(=O)CNC(C)=O + ClCl → C=NOC(=O)C(Cl)NC(C)=O + Cl: -111.6, -110.3
- C=NOC(=O)CNC(C)=O + ClCl → C=NOC(=O)CNC(=O)CCl + Cl: -110.3, -105.2
- C=NOC(=O)CNC(C)=O + C → C=NOC(C)=O + CNC(C)=O: 17.1, 4.7
- C=NOC(=O)CNC(C)=O + O → C=NOC(=O)CN + CC(=O)O: 23.3, 17.8
- C=NOC(=O)CNC(C)=O + [H][H] → CNOC(=O)CNC(C)=O: -86.5, -50.2